A distorted molecule: calculated positions (Å), displacements from the relaxed shape (Å), forces (eV/Å, ±0.009) and work on the way back, half of force times distance (eV); atoms in the order of the SMILES, hydrogens last

O=C(CO)[C@@H](O)CCl:

O1: at (0.47, -1.60, 0.76); moved by (-0.01, 0.02, 0.02); force (0.13, -1.04, 0.18); work (0.01)
C2: at (0.48, -0.45, 0.43); moved by (0.00, -0.01, -0.01); force (-0.99, 0.66, 0.23); work (0.00)
C3: at (1.73, 0.23, 0.05); moved by (-0.02, -0.03, 0.01); force (1.11, 2.39, -0.80); work (0.05)
O4: at (2.86, -0.57, 0.13); moved by (0.02, 0.04, 0.00); force (-0.95, -1.92, 0.39); work (0.05)
C5: at (-0.85, 0.36, 0.47); moved by (-0.03, 0.01, 0.00); force (1.25, 0.39, 0.16); work (0.02)
O6: at (-0.66, 1.68, 0.03); moved by (0.00, -0.01, -0.02); force (-0.09, 0.15, 1.83); work (0.02)
C7: at (-1.91, -0.37, -0.27); moved by (0.00, 0.00, 0.04); force (-1.35, 0.13, -0.82); work (0.02)
Cl8: at (-1.51, -0.31, -2.05); moved by (0.00, 0.03, 0.00); force (-0.21, -0.05, 0.57); work (0.00)
H9: at (1.90, 1.15, 0.69); moved by (0.02, 0.02, 0.01); force (-0.50, -0.94, -0.61); work (0.02)
H10: at (1.62, 0.64, -1.01); moved by (0.00, 0.01, -0.03); force (-0.08, -0.40, 1.02); work (0.02)
H11: at (2.49, -1.48, 0.32); moved by (0.00, -0.01, -0.06); force (0.79, 1.28, -0.25); work (0.00)
H12: at (-1.13, 0.41, 1.53); moved by (0.00, 0.02, 0.02); force (0.04, 0.01, -0.18); work (0.00)
H13: at (-0.69, 1.71, -0.90); moved by (-0.01, 0.01, 0.01); force (-0.08, -0.14, -1.53); work (0.01)
H14: at (-1.92, -1.42, 0.01); moved by (0.03, -0.01, 0.01); force (-0.12, 0.06, 0.02); work (0.00)
H15: at (-2.91, 0.12, -0.14); moved by (-0.05, 0.00, 0.05); force (1.04, -0.58, -0.20); work (0.03)

Sum of the work: 0.24 eV. Energy above the relaxed shape: 0.22 eV